# Reaction enthalpies from bond strengths (computed, gas phase, 298.15 K, bond dissociation enthalpies in kJ/mol, machine-learned potential, ±2 kJ/mol)

CCc1nc(F)cs1 + hydrogen chloride, Cl → Fc1csc(Cl)n1 + ethane, CC; broken C-C in CCc1nc(F)cs1 440.2, Cl-H in hydrogen chloride, Cl 431.1; formed C-Cl in Fc1csc(Cl)n1 391.7, C-H in ethane, CC 422.8; ΔH 871.3 - 814.5 = 56.8 kJ/mol